Calculated conformers of N[C@]12CCC[C@H]1OCC2 (gas phase, atoms numbered as in the SMILES, hydrogens last, machine-learned potential, ±0.004 eV)

conformer: shape | energy above the lowest (eV)
1: H10-N1-C2-C3 -57° | 0.000
2: H10-N1-C2-C3 62° | 0.010
3: H10-N1-C2-C3 -174° | 0.056
4: H10-N1-C2-C3 -58° | 0.084
5: H10-N1-C2-C3 50° | 0.133